**Torsional energies of N#CCC1C=CC=C1, computed (isolated molecules, the rest relaxed at each angle, atoms numbered as in the SMILES, hydrogens last, ±0.1 kcal/mol)**

C2-C3-C4-C5 angle (degrees),torsional energy (kcal/mol)
0,5.0
60,0.0
120,4.2
180,0.0
240,4.2
300,0.0